Conformers, calculated (gas phase, atoms numbered as in the SMILES, hydrogens last, machine-learned potential, ±0.004 eV)

**C=C/C=C\N[N+](=O)[O-]**

{"conformer": "1", "shape": "C1-C2-C3-C4 -180°; C3-C4-N5-N6 167°; C4-N5-N6-O7 -165°", "energy_above_the_lowest_ev": 0.000}
{"conformer": "2", "shape": "C1-C2-C3-C4 36°; C3-C4-N5-N6 160°; C4-N5-N6-O7 -161°", "energy_above_the_lowest_ev": 0.046}
{"conformer": "3", "shape": "C1-C2-C3-C4 -178°; C3-C4-N5-N6 76°; C4-N5-N6-O7 -28°", "energy_above_the_lowest_ev": 0.127}

14
C=C/C=C\N[N+](=O)[O-] conformer 1, 0.000 eV
C 1.82 -0.31 2.19
C 0.85 -0.06 1.30
C 0.79 -0.68 -0.01
C -0.16 -0.47 -0.94
N -1.24 0.39 -0.76
N -2.02 0.77 -1.82
O -2.75 1.72 -1.62
O -1.94 0.12 -2.85
H 2.62 -1.01 1.95
H 1.83 0.16 3.16
H 0.06 0.63 1.59
H 1.57 -1.38 -0.26
H -0.16 -0.97 -1.89
H -1.26 1.10 -0.04

14
C=C/C=C\N[N+](=O)[O-] conformer 2, 0.046 eV
C -0.34 1.66 -1.31
C -0.29 1.82 0.02
C -0.60 0.80 1.03
C -0.35 -0.51 0.94
N 0.25 -1.11 -0.17
N 0.84 -2.35 -0.03
O 1.64 -2.64 -0.91
O 0.49 -3.05 0.90
H -0.69 0.74 -1.76
H -0.09 2.47 -1.97
H -0.00 2.79 0.41
H -1.03 1.14 1.96
H -0.59 -1.20 1.73
H 0.76 -0.55 -0.83

14
C=C/C=C\N[N+](=O)[O-] conformer 3, 0.127 eV
C 0.85 -2.09 1.31
C 0.49 -1.14 0.45
C 0.82 0.26 0.65
C 0.47 1.27 -0.15
N -0.33 1.08 -1.31
N -1.71 0.88 -1.15
O -2.09 0.37 -0.12
O -2.39 1.20 -2.11
H 1.39 -1.85 2.22
H 0.60 -3.13 1.14
H -0.07 -1.40 -0.44
H 1.41 0.50 1.52
H 0.78 2.28 0.05
H -0.23 1.76 -2.05

**C=C/C=C/OC**

{"conformer": "1", "shape": "C1-C2-C3-C4 -180°; C3-C4-O5-C6 0°", "energy_above_the_lowest_ev": 0.000}
{"conformer": "2", "shape": "C1-C2-C3-C4 180°; C3-C4-O5-C6 171°", "energy_above_the_lowest_ev": 0.088}
{"conformer": "3", "shape": "C1-C2-C3-C4 38°; C3-C4-O5-C6 2°", "energy_above_the_lowest_ev": 0.129}
{"conformer": "4", "shape": "C1-C2-C3-C4 36°; C3-C4-O5-C6 -162°", "energy_above_the_lowest_ev": 0.212}

14
C=C/C=C/OC conformer 1, 0.000 eV
C 0.97 2.38 1.00
C 0.08 1.76 0.21
C 0.01 0.33 0.04
C -0.90 -0.23 -0.78
O -1.09 -1.54 -1.04
C -0.22 -2.43 -0.37
H 0.98 3.46 1.09
H 1.70 1.83 1.56
H -0.64 2.36 -0.34
H 0.72 -0.28 0.58
H -1.61 0.38 -1.33
H -0.51 -3.43 -0.68
H 0.82 -2.24 -0.65
H -0.32 -2.33 0.71

14
C=C/C=C/OC conformer 2, 0.088 eV
C -1.03 -2.24 -1.90
C -0.23 -1.33 -1.32
C -0.65 -0.43 -0.27
C 0.19 0.45 0.28
O -0.20 1.31 1.25
C 0.87 2.03 1.85
H -2.06 -2.35 -1.60
H -0.66 -2.89 -2.68
H 0.80 -1.25 -1.65
H -1.67 -0.48 0.08
H 1.23 0.53 -0.04
H 0.42 2.73 2.54
H 1.54 1.35 2.38
H 1.44 2.58 1.09

14
C=C/C=C/OC conformer 3, 0.129 eV
C 0.90 -2.43 -0.50
C -0.26 -1.78 -0.39
C -0.40 -0.37 -0.02
C 0.48 0.56 -0.43
O 0.49 1.88 -0.14
C -0.53 2.32 0.75
H 0.93 -3.46 -0.83
H 1.84 -1.96 -0.25
H -1.18 -2.31 -0.60
H -1.26 -0.09 0.58
H 1.30 0.30 -1.09
H -0.36 3.38 0.89
H -1.52 2.16 0.32
H -0.46 1.80 1.70

14
C=C/C=C/OC conformer 4, 0.212 eV
C -0.64 -1.02 2.32
C 0.43 -1.32 1.57
C 0.57 -1.04 0.15
C 0.07 0.07 -0.42
O 0.13 0.28 -1.76
C -0.06 1.63 -2.13
H -0.64 -1.22 3.38
H -1.52 -0.58 1.89
H 1.27 -1.82 2.04
H 1.12 -1.73 -0.48
H -0.42 0.84 0.16
H -0.07 1.66 -3.22
H -1.01 2.01 -1.75
H 0.76 2.26 -1.76

**C=C/C=C/OC(F)(F)F**

{"conformer": "1", "shape": "C1-C2-C3-C4 180°; C3-C4-O5-C6 -179°; C4-O5-C6-F7 60°", "energy_above_the_lowest_ev": 0.000}
{"conformer": "2", "shape": "C1-C2-C3-C4 -180°; C3-C4-O5-C6 0°; C4-O5-C6-F7 -61°", "energy_above_the_lowest_ev": 0.053}
{"conformer": "3", "shape": "C1-C2-C3-C4 38°; C3-C4-O5-C6 -163°; C4-O5-C6-F7 59°", "energy_above_the_lowest_ev": 0.117}
{"conformer": "4", "shape": "C1-C2-C3-C4 39°; C3-C4-O5-C6 2°; C4-O5-C6-F7 179°", "energy_above_the_lowest_ev": 0.175}

14
C=C/C=C/OC(F)(F)F conformer 1, 0.000 eV
C 2.97 0.66 -0.71
C 1.72 0.82 -0.25
C 0.72 -0.22 -0.30
C -0.52 -0.03 0.16
O -1.44 -1.06 0.09
C -2.67 -0.77 0.57
F -3.24 0.24 -0.09
F -2.64 -0.43 1.86
F -3.42 -1.85 0.43
H 3.29 -0.28 -1.14
H 3.70 1.46 -0.65
H 1.43 1.77 0.17
H 0.98 -1.19 -0.72
H -0.87 0.90 0.59

14
C=C/C=C/OC(F)(F)F conformer 2, 0.053 eV
C 1.88 0.17 2.08
C 0.99 -0.59 1.42
C 0.21 -0.11 0.29
C -0.66 -0.91 -0.32
O -1.48 -0.62 -1.40
C -1.44 0.61 -1.95
F -1.79 1.57 -1.09
F -0.24 0.92 -2.44
F -2.31 0.62 -2.95
H 2.43 -0.22 2.91
H 2.06 1.19 1.78
H 0.82 -1.61 1.73
H 0.37 0.91 -0.03
H -0.83 -1.93 -0.02

14
C=C/C=C/OC(F)(F)F conformer 3, 0.117 eV
C -0.54 -0.51 2.53
C -1.37 -0.62 1.49
C -1.16 0.03 0.19
C 0.04 0.13 -0.36
O 0.19 0.82 -1.55
C 1.34 0.59 -2.21
F 1.50 -0.70 -2.52
F 1.32 1.29 -3.33
F 2.42 0.95 -1.51
H -0.74 -1.05 3.45
H 0.33 0.12 2.49
H -2.27 -1.21 1.59
H -2.01 0.42 -0.35
H 0.95 -0.28 0.07

14
C=C/C=C/OC(F)(F)F conformer 4, 0.175 eV
C -0.99 2.10 1.32
C -1.21 0.78 1.23
C -0.50 -0.11 0.30
C 0.80 0.05 0.06
O 1.60 -0.68 -0.80
C 1.06 -1.65 -1.56
F 2.03 -2.16 -2.31
F 0.10 -1.20 -2.37
F 0.54 -2.64 -0.83
H -0.30 2.61 0.67
H -1.53 2.70 2.05
H -1.95 0.32 1.86
H -1.06 -0.90 -0.16
H 1.40 0.79 0.56